Conformers of OCc1onnc1C(F)F (calculated, isolated molecules, atoms numbered as in the SMILES, hydrogens last, machine-learned potential, ±0.4 kJ/mol):

conformer: shape | relative energy (kJ/mol)
1: H11-O1-C2-C3 68°; O1-C2-C3-O4 97°; N6-C7-C8-F9 103° | 0.00
2: H11-O1-C2-C3 69°; O1-C2-C3-O4 150°; N6-C7-C8-F9 143° | 0.48
3: H11-O1-C2-C3 -64°; O1-C2-C3-O4 57°; N6-C7-C8-F9 104° | 1.85
4: H11-O1-C2-C3 -156°; O1-C2-C3-O4 -127°; N6-C7-C8-F9 -146° | 9.73